**Calculated conformers (gas phase, atoms numbered as in the SMILES, hydrogens last, machine-learned potential, ±0.004 eV)**

C=C[C@H](Br)OC/C=C/S

| conformer | shape | relative energy (eV) |
| --- | --- | --- |
| 1 | C1-C2-C3-Br4 121°; C2-C3-O5-C6 -174°; C3-O5-C6-C7 59°; O5-C6-C7-C8 -113°; C7-C8-S9-H18 -177° | 0.000 |
| 2 | C1-C2-C3-Br4 -109°; C2-C3-O5-C6 -175°; C3-O5-C6-C7 59°; O5-C6-C7-C8 -114°; C7-C8-S9-H18 -180° | 0.007 |
| 3 | C1-C2-C3-Br4 123°; C2-C3-O5-C6 -168°; C3-O5-C6-C7 -177°; O5-C6-C7-C8 -118°; C7-C8-S9-H18 0° | 0.048 |
| 4 | C1-C2-C3-Br4 123°; C2-C3-O5-C6 -163°; C3-O5-C6-C7 80°; O5-C6-C7-C8 9°; C7-C8-S9-H18 -2° | 0.057 |
| 5 | C1-C2-C3-Br4 -107°; C2-C3-O5-C6 -170°; C3-O5-C6-C7 -178°; O5-C6-C7-C8 -119°; C7-C8-S9-H18 -1° | 0.061 |

18
C=C[C@H](Br)OC/C=C/S conformer 1, 0.000 eV
C -0.807 -1.386 -2.883
C -0.220 -0.270 -2.455
C 0.250 -0.072 -1.062
Br 2.237 0.312 -1.165
O 0.002 -1.161 -0.283
C 0.298 -0.993 1.112
C -0.461 0.131 1.735
C 0.160 1.227 2.180
S -0.682 2.566 2.933
H -0.961 -2.225 -2.223
H -1.139 -1.470 -3.907
H -0.058 0.571 -3.115
H -0.105 0.857 -0.620
H 1.373 -0.839 1.226
H 0.027 -1.949 1.553
H -1.538 0.036 1.802
H 1.234 1.321 2.091
H 0.391 3.346 3.083

18
C=C[C@H](Br)OC/C=C/S conformer 2, 0.007 eV
C -1.958 2.283 1.165
C -0.783 1.797 1.557
C -0.201 0.571 0.964
Br -0.291 -0.884 2.364
O 1.097 0.805 0.598
C 1.739 -0.271 -0.101
C 1.039 -0.636 -1.367
C 0.435 -1.817 -1.518
S -0.401 -2.283 -2.986
H -2.366 3.181 1.603
H -2.541 1.790 0.399
H -0.188 2.277 2.322
H -0.806 0.148 0.165
H 1.803 -1.135 0.564
H 2.741 0.104 -0.294
H 1.019 0.102 -2.161
H 0.441 -2.543 -0.714
H -0.781 -3.490 -2.562

18
C=C[C@H](Br)OC/C=C/S conformer 3, 0.048 eV
C 1.927 2.141 1.014
C 2.041 0.967 1.630
C 1.265 -0.238 1.241
Br 2.610 -1.689 0.831
O 0.458 -0.001 0.169
C -0.503 -1.032 -0.074
C -1.255 -0.684 -1.309
C -2.571 -0.467 -1.300
S -3.595 -0.080 -2.663
H 2.512 2.989 1.337
H 1.253 2.269 0.181
H 2.719 0.826 2.461
H 0.728 -0.684 2.079
H 0.032 -1.978 -0.190
H -1.177 -1.111 0.784
H -0.685 -0.616 -2.228
H -3.130 -0.527 -0.374
H -2.629 -0.086 -3.588

18
C=C[C@H](Br)OC/C=C/S conformer 4, 0.057 eV
C 2.334 -0.302 -1.546
C 1.841 -1.184 -0.679
C 0.406 -1.247 -0.303
Br -0.236 -3.110 -0.718
O -0.338 -0.319 -0.978
C -1.616 -0.076 -0.407
C -1.559 0.845 0.777
C -0.465 1.518 1.134
S -0.294 2.620 2.483
H 3.389 -0.295 -1.778
H 1.696 0.414 -2.041
H 2.475 -1.910 -0.190
H 0.252 -1.205 0.774
H -2.079 -1.029 -0.133
H -2.215 0.361 -1.205
H -2.480 0.951 1.338
H 0.452 1.412 0.568
H -1.562 2.556 2.903

C=C[C@H](Br)OC/C=C\S

| conformer | shape | relative energy (eV) |
| --- | --- | --- |
| 1 | C1-C2-C3-Br4 122°; C2-C3-O5-C6 -169°; C3-O5-C6-C7 69°; O5-C6-C7-C8 -107°; C7-C8-S9-H18 9° | 0.000 |
| 2 | C1-C2-C3-Br4 -107°; C2-C3-O5-C6 -169°; C3-O5-C6-C7 69°; O5-C6-C7-C8 -106°; C7-C8-S9-H18 9° | 0.005 |
| 3 | C1-C2-C3-Br4 120°; C2-C3-O5-C6 -173°; C3-O5-C6-C7 55°; O5-C6-C7-C8 60°; C7-C8-S9-H18 -14° | 0.026 |
| 4 | C1-C2-C3-Br4 123°; C2-C3-O5-C6 -166°; C3-O5-C6-C7 71°; O5-C6-C7-C8 -116°; C7-C8-S9-H18 179° | 0.038 |
| 5 | C1-C2-C3-Br4 -109°; C2-C3-O5-C6 -171°; C3-O5-C6-C7 177°; O5-C6-C7-C8 -140°; C7-C8-S9-H18 157° | 0.071 |

18
C=C[C@H](Br)OC/C=C\S conformer 1, 0.000 eV
C -0.795 -2.618 1.487
C -0.087 -2.299 0.407
C 0.364 -0.918 0.103
Br 2.390 -0.996 -0.056
O -0.004 -0.033 1.068
C 0.178 1.346 0.711
C -0.758 1.788 -0.364
C -0.447 2.031 -1.644
S 1.074 1.886 -2.494
H -1.109 -3.637 1.654
H -1.069 -1.871 2.216
H 0.196 -3.043 -0.325
H 0.094 -0.594 -0.902
H 1.223 1.505 0.440
H -0.020 1.888 1.631
H -1.792 1.925 -0.075
H -1.225 2.376 -2.313
H 1.786 1.264 -1.544

18
C=C[C@H](Br)OC/C=C\S conformer 2, 0.005 eV
C -2.703 1.466 0.193
C -2.182 0.559 -0.629
C -0.735 0.250 -0.638
Br 0.041 1.057 -2.331
O -0.535 -1.101 -0.635
C 0.825 -1.501 -0.401
C 1.272 -1.210 0.992
C 2.108 -0.237 1.376
S 2.908 1.011 0.447
H -3.760 1.683 0.191
H -2.079 2.021 0.882
H -2.789 -0.002 -1.327
H -0.178 0.774 0.138
H 1.465 -1.030 -1.149
H 0.822 -2.573 -0.581
H 0.877 -1.852 1.769
H 2.370 -0.156 2.423
H 2.273 0.841 -0.721

18
C=C[C@H](Br)OC/C=C\S conformer 3, 0.026 eV
C -1.083 0.259 -2.594
C -1.422 0.897 -1.476
C -0.544 0.992 -0.282
Br -0.215 2.950 0.058
O 0.632 0.322 -0.467
C 1.469 0.221 0.696
C 0.798 -0.393 1.888
C 0.277 -1.626 1.910
S 0.189 -2.775 0.597
H -1.766 0.214 -3.428
H -0.121 -0.221 -2.695
H -2.380 1.387 -1.376
H -1.051 0.700 0.637
H 1.845 1.214 0.938
H 2.300 -0.400 0.363
H 0.747 0.192 2.796
H -0.154 -2.015 2.823
H 0.480 -1.920 -0.389

18
C=C[C@H](Br)OC/C=C\S conformer 4, 0.038 eV
C -2.691 1.661 -0.517
C -1.397 1.842 -0.771
C -0.396 0.745 -0.748
Br 0.475 0.709 -2.568
O -0.969 -0.461 -0.465
C -0.031 -1.490 -0.130
C 0.594 -1.254 1.205
C 1.893 -1.016 1.415
S 3.101 -0.938 0.141
H -3.375 2.496 -0.541
H -3.083 0.682 -0.287
H -1.000 2.818 -1.009
H 0.460 0.967 -0.111
H 0.717 -1.565 -0.924
H -0.619 -2.405 -0.125
H -0.066 -1.269 2.063
H 2.262 -0.859 2.418
H 4.125 -0.664 0.953

CS[C@]1([C@H](O)[C@]2(O)CCCCSC[C@@H]2C(C)=O)SCC[C@H]1[N+](=O)[O-]

| conformer | shape | relative energy (eV) |
| --- | --- | --- |
| 1 | C1-S2-C3-C4 -60°; S2-C3-C4-O5 72°; C3-C4-O5-H29 81°; C3-C4-C6-O7 75°; C4-C6-O7-H30 47°; hydrogen bond O5-H···O23 1.89 Å; hydrogen bond O7-H···O5 2.05 Å | 0.000 |
| 2 | C1-S2-C3-C4 80°; S2-C3-C4-O5 -178°; C3-C4-O5-H29 30°; C3-C4-C6-O7 33°; C4-C6-O7-H30 92°; hydrogen bond O7-H···O17 1.77 Å | 0.109 |
| 3 | C1-S2-C3-C4 -56°; S2-C3-C4-O5 74°; C3-C4-O5-H29 156°; C3-C4-C6-O7 63°; C4-C6-O7-H30 -59°; hydrogen bond O5-H···O17 1.87 Å | 0.118 |
| 4 | C1-S2-C3-C4 -61°; S2-C3-C4-O5 55°; C3-C4-O5-H29 -99°; C3-C4-C6-O7 -75°; C4-C6-O7-H30 52°; hydrogen bond O5-H···O17 1.80 Å | 0.185 |
| 5 | C1-S2-C3-C4 -98°; S2-C3-C4-O5 -179°; C3-C4-O5-H29 51°; C3-C4-C6-O7 36°; C4-C6-O7-H30 169° | 0.218 |